Computed positions (Å), relaxed molecules. Atoms in no particular order

atom x y z
C1 -1.344 -3.310 -0.946
H2 0.538 -3.796 -1.835
H3 2.564 0.048 1.122
C4 0.655 -2.085 -0.520
F5 -1.972 -4.319 -1.570
C6 -0.048 -1.241 0.340
H7 1.481 3.621 0.773
C8 0.667 -0.088 1.010
H9 -3.122 -2.683 0.057
H10 0.027 2.175 -1.570
H11 0.676 4.528 -0.530
H12 0.338 4.919 1.167
H13 0.015 0.326 1.785
H14 -1.954 -0.814 1.225
O15 2.060 1.332 -0.284
C16 0.562 4.116 0.470
H17 -1.098 1.040 -0.771
C18 -1.406 -1.455 0.545
C19 0.918 1.017 -0.015
C20 0.010 -3.129 -1.169
C21 -2.070 -2.495 -0.098
C22 -0.261 1.721 -0.623
H23 1.715 -1.932 -0.664
S24 -0.840 2.987 0.533
O25 1.890 -0.487 1.565

SMILES: CSCC(=O)[C@H](O)c1ccc(F)cc1

---

atom x y z
F1 2.697 -1.515 3.299
H2 -3.340 -0.366 -1.407
H3 -1.458 2.455 -0.639
F4 3.764 -2.008 1.497
H5 0.549 -2.087 2.244
C6 -2.156 1.627 -0.555
F7 3.857 -0.009 2.284
H8 -2.456 1.467 0.478
C9 -0.361 -0.044 -0.306
C10 0.632 -1.333 1.475
O11 -2.523 -0.692 -1.021
H12 -1.409 -1.520 0.838
C13 0.856 0.608 -0.502
C14 1.839 -0.676 1.275
C15 -0.468 -1.013 0.690
C16 -1.564 0.352 -1.138
H17 2.895 0.805 0.135
F18 -3.299 1.948 -1.288
H19 -1.943 1.010 -3.015
C20 1.955 0.295 0.286
H21 -0.877 -0.233 -2.945
H22 0.937 1.350 -1.282
N23 -1.165 0.626 -2.496
C24 3.039 -1.049 2.093

SMILES: N[C@](O)(CF)c1ccc(C(F)(F)F)cc1